# Calculated conformers (gas phase, atoms numbered as in the SMILES, hydrogens last, from a machine-learned potential, ±0.1 kcal/mol)

## CN(C)/C=C\C=N\S

| conformer | shape | relative energy (kcal/mol) |
| --- | --- | --- |
| 1 | C1-N2-C4-C5 155°; C4-C5-C6-N7 179°; C6-N7-S8-H18 -179° | 0.00 |
| 2 | C1-N2-C4-C5 172°; C4-C5-C6-N7 173°; C6-N7-S8-H18 180° | 1.70 |

18
CN(C)/C=C\C=N\S conformer 1, 0.00 kcal/mol
C 0.75 -1.34 -2.26
N 0.13 -0.96 -1.01
C -1.13 -0.26 -1.13
C 0.95 -0.76 0.06
C 0.83 -0.00 1.19
C -0.17 0.96 1.57
N -0.08 1.53 2.72
S -1.29 2.68 3.06
H 0.04 -1.90 -2.86
H 1.09 -0.47 -2.83
H 1.61 -1.98 -2.06
H -1.00 0.81 -1.33
H -1.69 -0.70 -1.95
H -1.71 -0.38 -0.22
H 1.85 -1.35 -0.00
H 1.61 -0.13 1.92
H -0.97 1.23 0.88
H -0.82 3.01 4.26

18
CN(C)/C=C\C=N\S conformer 2, 1.70 kcal/mol
C 0.48 0.25 2.59
N 0.33 0.17 1.15
C 1.53 -0.35 0.51
C -0.91 -0.31 0.73
C -1.37 -0.34 -0.54
C -0.72 0.27 -1.68
N -1.18 0.08 -2.86
S -0.37 0.91 -4.10
H 0.61 -0.73 3.05
H 1.35 0.86 2.83
H -0.40 0.73 3.03
H 2.32 0.40 0.56
H 1.88 -1.26 1.02
H 1.34 -0.59 -0.52
H -1.56 -0.66 1.52
H -2.33 -0.80 -0.72
H 0.13 0.93 -1.48
H -1.13 0.44 -5.09

## CN(C)/C=C/C=N\[S@](C)=O

| conformer | shape | relative energy (kcal/mol) |
| --- | --- | --- |
| 1 | C1-N2-C4-C5 7°; C4-C5-C6-N7 179°; C6-N7-S8-C9 136° | 0.00 |
| 2 | C1-N2-C4-C5 -160°; C4-C5-C6-N7 178°; C6-N7-S8-C9 137° | 0.10 |
| 3 | C1-N2-C4-C5 167°; C4-C5-C6-N7 -18°; C6-N7-S8-C9 -176° | 3.39 |
| 4 | C1-N2-C4-C5 -163°; C4-C5-C6-N7 178°; C6-N7-S8-C9 -95° | 4.10 |

## CN(C)/C=C/C=N/c1ccco1

| conformer | shape | relative energy (kcal/mol) |
| --- | --- | --- |
| 1 | C1-N2-C4-C5 156°; C4-C5-C6-N7 -180°; C6-N7-C8-C9 -179° | 0.00 |
| 2 | C1-N2-C4-C5 -158°; C4-C5-C6-N7 4°; C6-N7-C8-C9 -179° | 1.76 |

## CN(C)/C=C/C=N\c1ccco1

| conformer | shape | relative energy (kcal/mol) |
| --- | --- | --- |
| 1 | C1-N2-C4-C5 -8°; C4-C5-C6-N7 -180°; C6-N7-C8-C9 -180° | 0.00 |
| 2 | C1-N2-C4-C5 -8°; C4-C5-C6-N7 -179°; C6-N7-C8-C9 36° | 1.18 |
| 3 | C1-N2-C4-C5 -7°; C4-C5-C6-N7 179°; C6-N7-C8-C9 -37° | 1.24 |
| 4 | C1-N2-C4-C5 163°; C4-C5-C6-N7 -9°; C6-N7-C8-C9 119° | 5.21 |

## CN(C)/N=C/C=C/C(=O)O

| conformer | shape | relative energy (kcal/mol) |
| --- | --- | --- |
| 1 | C1-N2-N4-C5 -16°; N4-C5-C6-C7 179°; C6-C7-C8-O9 -1°; C7-C8-O10-H20 -180° | 0.00 |
| 2 | C1-N2-N4-C5 -16°; N4-C5-C6-C7 179°; C6-C7-C8-O9 179°; C7-C8-O10-H20 180° | 0.14 |
| 3 | C1-N2-N4-C5 157°; N4-C5-C6-C7 -5°; C6-C7-C8-O9 0°; C7-C8-O10-H20 -180° | 2.44 |
| 4 | C1-N2-N4-C5 -16°; N4-C5-C6-C7 180°; C6-C7-C8-O9 0°; C7-C8-O10-H20 0° | 5.43 |
| 5 | C1-N2-N4-C5 -16°; N4-C5-C6-C7 180°; C6-C7-C8-O9 169°; C7-C8-O10-H20 -5° | 5.71 |